**Conformers (computed, isolated molecules, atoms numbered as in the SMILES, hydrogens last, machine-learned potential, ±0.1 kcal/mol)**

**CO/N=C(/C(=O)O)[C@@H]1S[C@H](NN)N[C@@H]2C[C@@]21N**

conformer: shape | energy above the lowest (kcal/mol)
1: C1-O2-N3-C4 -177°; N3-C4-C5-O6 -176°; C4-C5-O7-H21 -1°; N3-C4-C8-S9 22°; S9-C10-N11-N12 -53°; hydrogen bond O7-H···N3 1.97 Å; hydrogen bond N12-H···O2 2.20 Å | 0.00
2: C1-O2-N3-C4 -177°; N3-C4-C5-O6 171°; C4-C5-O7-H21 179°; N3-C4-C8-S9 61°; S9-C10-N11-N12 -180° | 0.72
3: C1-O2-N3-C4 178°; N3-C4-C5-O6 -178°; C4-C5-O7-H21 0°; N3-C4-C8-S9 -127°; S9-C10-N11-N12 -55°; hydrogen bond O7-H···N3 1.99 Å | 1.73
4: C1-O2-N3-C4 -176°; N3-C4-C5-O6 -179°; C4-C5-O7-H21 0°; N3-C4-C8-S9 53°; S9-C10-N11-N12 -55°; hydrogen bond O7-H···N3 2.00 Å | 1.99

**CO/N=C(/C(=O)O)[C@@H]1S[C@H](NN)N[C@@H]2C[C@]21N**

1: C1-O2-N3-C4 -180°; N3-C4-C5-O6 -179°; C4-C5-O7-H21 0°; N3-C4-C8-S9 38°; S9-C10-N11-N12 -60°; hydrogen bond O7-H···N3 1.98 Å | 0.00
2: C1-O2-N3-C4 179°; N3-C4-C5-O6 141°; C4-C5-O7-H21 178°; N3-C4-C8-S9 141°; S9-C10-N11-N12 -84°; hydrogen bond N13-H···N17 2.21 Å | 1.07
3: C1-O2-N3-C4 -175°; N3-C4-C5-O6 179°; C4-C5-O7-H21 0°; N3-C4-C8-S9 40°; S9-C10-N11-N12 158°; C4 on C8 equatorial; N11 on C10 equatorial; C15 on C14 equatorial; C15 on C16 equatorial; N17 on C16 axial; hydrogen bond O7-H···N3 1.98 Å | 2.11
4: C1-O2-N3-C4 178°; N3-C4-C5-O6 55°; C4-C5-O7-H21 -179°; N3-C4-C8-S9 -68°; S9-C10-N11-N12 63°; C4 on C8 equatorial; N11 on C10 equatorial; C15 on C14 equatorial; C15 on C16 equatorial; N17 on C16 axial | 3.50
5: C1-O2-N3-C4 178°; N3-C4-C5-O6 -179°; C4-C5-O7-H21 -1°; N3-C4-C8-S9 -144°; S9-C10-N11-N12 151°; C4 on C8 equatorial; N11 on C10 equatorial; C15 on C14 equatorial; C15 on C16 equatorial; N17 on C16 axial; hydrogen bond O7-H···N3 1.97 Å | 4.61

**C=C(C)C[C@@H](CF)OC(C)=O**

1: C1-C2-C4-C5 109°; C2-C4-C5-C6 179°; C4-C5-C6-F7 -175°; C4-C5-O8-C9 103°; C5-O8-C9-C10 -178° | 0.00
2: C1-C2-C4-C5 -118°; C2-C4-C5-C6 67°; C4-C5-C6-F7 -173°; C4-C5-O8-C9 86°; C5-O8-C9-C10 179° | 0.48
3: C1-C2-C4-C5 113°; C2-C4-C5-C6 174°; C4-C5-C6-F7 52°; C4-C5-O8-C9 152°; C5-O8-C9-C10 -179° | 0.69
4: C1-C2-C4-C5 112°; C2-C4-C5-C6 -50°; C4-C5-C6-F7 -170°; C4-C5-O8-C9 82°; C5-O8-C9-C10 179° | 1.04
5: C1-C2-C4-C5 79°; C2-C4-C5-C6 61°; C4-C5-C6-F7 53°; C4-C5-O8-C9 82°; C5-O8-C9-C10 -179° | 1.05

**C/C(=C/c1ccc(F)cc1)CCO**

1: C2-C3-C4-C5 42°; C1-C2-C11-C12 72°; C2-C11-C12-O13 60°; C11-C12-O13-H26 -56° | 0.00
2: C2-C3-C4-C5 142°; C1-C2-C11-C12 -75°; C2-C11-C12-O13 -178°; C11-C12-O13-H26 -62° | 1.82
3: C2-C3-C4-C5 97°; C1-C2-C11-C12 75°; C2-C11-C12-O13 60°; C11-C12-O13-H26 52° | 2.17
4: C2-C3-C4-C5 53°; C1-C2-C11-C12 -110°; C2-C11-C12-O13 55°; C11-C12-O13-H26 -69° | 2.31

**C/C(=C\c1ccc(F)cc1)CCO**

1: C2-C3-C4-C5 141°; C1-C2-C11-C12 74°; C2-C11-C12-O13 63°; C11-C12-O13-H26 -44° | 0.00
2: C2-C3-C4-C5 139°; C1-C2-C11-C12 56°; C2-C11-C12-O13 53°; C11-C12-O13-H26 50° | 1.12
3: C2-C3-C4-C5 42°; C1-C2-C11-C12 -166°; C2-C11-C12-O13 65°; C11-C12-O13-H26 -54° | 1.24
4: C2-C3-C4-C5 143°; C1-C2-C11-C12 65°; C2-C11-C12-O13 -179°; C11-C12-O13-H26 -179° | 1.53
5: C2-C3-C4-C5 142°; C1-C2-C11-C12 81°; C2-C11-C12-O13 -64°; C11-C12-O13-H26 -179° | 1.65

**CC(C)C[C@@](N)(O)c1ccncc1**

1: C1-C2-C4-C5 67°; C2-C4-C5-N6 170°; C4-C5-N6-H23 56°; C4-C5-O7-H25 -48°; C4-C5-C8-C9 70° | 0.00
2: C1-C2-C4-C5 92°; C2-C4-C5-N6 63°; C4-C5-N6-H23 54°; C4-C5-O7-H25 -49°; C4-C5-C8-C9 97° | 0.42
3: C1-C2-C4-C5 -66°; C2-C4-C5-N6 -50°; C4-C5-N6-H23 -175°; C4-C5-O7-H25 37°; C4-C5-C8-C9 -111° | 1.09
4: C1-C2-C4-C5 65°; C2-C4-C5-N6 52°; C4-C5-N6-H23 -64°; C4-C5-O7-H25 -178°; C4-C5-C8-C9 -55° | 1.75
5: C1-C2-C4-C5 177°; C2-C4-C5-N6 79°; C4-C5-N6-H23 -61°; C4-C5-O7-H25 -172°; C4-C5-C8-C9 116° | 1.80